# Electron affinities of radicals, computed (isolated molecules, 298.15 K, ±0.5 kcal/mol)

radical	anion	electron affinity (kcal/mol)
COC(=O)CSCC[NH]	COC(=O)CSCC[NH-]	26.6
COC(=O)[CH]SCC(C)(C)C	COC(=O)[CH-]SCC(C)(C)C	42.4
COC(=O)[CH]SCN(C)C	COC(=O)[CH-]SCN(C)C	44.5
COC(=O)[CH]SCCN	COC(=O)[CH-]SCCN	44.7
COC(=O)[CH]SCN	COC(=O)[CH-]SCN	45.5
COC(=O)[CH]SCC(=O)OC	COC(=O)[CH-]SCC(=O)OC	47.6
COC(=O)[CH]SCO	COC(=O)[CH-]SCO	47.7
COC(=O)CS[CH]C(C)=O	COC(=O)CS[CH-]C(C)=O	47.7
COC(=O)[CH]SCC(C)=O	COC(=O)[CH-]SCC(C)=O	48.4
COC(=O)CS[CH]C(N)=O	COC(=O)CS[CH-]C(N)=O	49.2
[CH2]C(=O)CSCC(=O)OC	[CH2-]C(=O)CSCC(=O)OC	49.9
COC(=O)CS[CH]C(=O)O	COC(=O)CS[CH-]C(=O)O	50.5
COC(=O)[CH]SCBr	COC(=O)[CH-]SCBr	51.1
COC(=O)[CH]SCC(N)=O	COC(=O)[CH-]SCC(N)=O	55.2
COC(=O)[CH]SCC(=O)O	COC(=O)[CH-]SCC(=O)O	60.9
COC(=O)CSCC([NH])=O	COC(=O)CSCC([NH-])=O	73.0
COC(=O)CSCC([O])=O	COC(=O)CSCC(=O)[O-]	84.5